# Vibrations, computed (isolated molecules, harmonic)

## C[C@]1(OC(F)(F)F)[C@H](Cc2nnco2)CCC[C@@H]1S(C)(=O)=O, C12H17F3N2O4S

Harmonic vibrations (cm^-1): 30, 39, 44, 50, 57, 93, 98, 140, 142, 178, 184, 193, 201, 237, 249, 252, 280, 288, 302, 308, 333, 354, 359, 374, 403, 468, 486, 504, 514, 526, 557, 591, 622, 637, 650, 680, 692, 744, 762, 776, 784, 827, 856, 857, 870, 927, 932, 965, 970, 975, 980, 984, 991, 1013, 1019, 1030, 1097, 1112, 1116, 1132, 1157, 1161, 1176, 1180, 1189, 1210, 1225, 1236, 1254, 1260, 1290, 1293, 1303, 1324, 1343, 1355, 1357, 1369, 1373, 1380, 1393, 1398, 1428, 1439, 1456, 1468, 1486, 1494, 1497, 1508, 1523, 1525, 1564, 1624, 3030, 3036, 3040, 3048, 3060, 3062, 3074, 3085, 3093, 3108, 3128, 3131, 3157, 3167, 3191, 3226, 3299
Zero-point energy: 795.6 kJ/mol
Entropy at 298.15 K (vibrations below 60 cm^-1 counted as 60): 621.4 J/(mol K)
Rotational constants (GHz): 0.426, 0.179, 0.143

## C[C@]1(OC(F)(F)F)[C@@H](Cc2nnco2)CCC[C@H]1S(C)(=O)=O, C12H17F3N2O4S

Harmonic vibrations (cm^-1): 14, 33, 43, 49, 58, 76, 96, 123, 164, 175, 182, 194, 201, 227, 235, 250, 263, 288, 304, 319, 336, 354, 375, 422, 433, 450, 472, 500, 509, 530, 566, 577, 604, 633, 651, 680, 702, 710, 750, 782, 809, 840, 856, 861, 893, 923, 934, 960, 965, 973, 981, 984, 990, 1015, 1030, 1043, 1090, 1109, 1114, 1132, 1150, 1163, 1178, 1186, 1189, 1212, 1220, 1233, 1257, 1263, 1284, 1296, 1301, 1320, 1343, 1347, 1356, 1366, 1372, 1384, 1394, 1402, 1427, 1437, 1462, 1463, 1482, 1490, 1499, 1505, 1510, 1526, 1563, 1622, 3032, 3034, 3038, 3046, 3056, 3069, 3073, 3074, 3093, 3103, 3115, 3124, 3156, 3172, 3208, 3208, 3299
Zero-point energy: 795.1 kJ/mol
Entropy at 298.15 K (vibrations below 60 cm^-1 counted as 60): 623.3 J/(mol K)
Rotational constants (GHz): 0.433, 0.172, 0.144